# Conformers (computed, isolated molecules, atoms numbered as in the SMILES, hydrogens last, ±0.1 kcal/mol)

## NNc1cnc(C(N)=O)o1

conformer: shape | energy above the lowest (kcal/mol)
1: H11-N1-N2-C3 32°; N1-N2-C3-C4 -136°; N5-C6-C7-N8 -5°; C6-C7-N8-H15 4° | 0.00
2: H11-N1-N2-C3 -93°; N1-N2-C3-C4 -18°; N5-C6-C7-N8 -2°; C6-C7-N8-H15 180° | 0.07
3: H11-N1-N2-C3 -35°; N1-N2-C3-C4 -17°; N5-C6-C7-N8 180°; C6-C7-N8-H15 177° | 3.31

## O=C1NC(=O)[C@H](c2ccc([N+](=O)[O-])cc2)[C@@H]1F

1: C4-C6-C7-C8 -45°; C9-C10-N11-O12 -1° | 0.00
2: C4-C6-C7-C8 -72°; C9-C10-N11-O12 0° | 0.28
3: C4-C6-C7-C8 -139°; C9-C10-N11-O12 -179° | 1.35

## CN(C)Cc1cccc(-c2cccs2)c1

1: C1-N2-C4-C5 -67°; N2-C4-C5-C6 132°; C8-C9-C10-C11 -154° | 0.00
2: C1-N2-C4-C5 -66°; N2-C4-C5-C6 -51°; C8-C9-C10-C11 27° | 0.09
3: C1-N2-C4-C5 -172°; N2-C4-C5-C6 -131°; C8-C9-C10-C11 -155° | 0.10
4: C1-N2-C4-C5 -66°; N2-C4-C5-C6 -51°; C8-C9-C10-C11 -152° | 0.11
5: C1-N2-C4-C5 62°; N2-C4-C5-C6 -92°; C8-C9-C10-C11 -28° | 1.14